Geometry, computed (isolated molecules, Å, at the energy minimum):

26
C10H13NOS
C -0.5089 -4.2012 -1.1509
H 1.0033 1.0122 2.5876
H 0.5707 0.4784 -1.6292
H -0.1272 -4.6177 -0.2199
C 0.4580 1.0905 -0.7438
H -0.4429 2.7205 -1.8101
C 1.4888 -0.7729 0.5914
C -0.4357 -2.6989 -1.1191
H -0.0052 3.2484 2.4154
C -0.2856 3.1468 0.2872
H -0.8409 4.8284 -0.7025
C -0.1173 2.3523 -0.8456
H -1.5545 -4.4999 -1.2429
C 0.6983 1.3873 1.6186
O 0.0349 -2.0504 -2.0311
H -1.7634 -2.5722 0.5859
H 2.3618 -0.7701 1.2441
C 0.1271 2.6462 1.5257
H -1.2526 -0.9972 -0.0872
H 0.0526 -4.5848 -1.9965
H 1.7962 -1.1379 -0.3870
C -0.9443 -2.0186 0.1297
S 0.3870 -2.0040 1.3572
H -0.6640 5.0315 0.9356
N -0.9153 4.3914 0.2009
C 0.8793 0.5917 0.4865

Structure: CC(=O)CSCc1ccc(N)cc1

44
C14H26N2OS
H 0.7503 -2.1091 0.9299
H 2.5530 3.9827 1.4142
H -0.9480 -2.0720 -4.4518
H 2.6616 -0.1708 0.7681
H -0.5634 -3.4566 -3.4144
C 1.8780 0.5845 0.8734
H 2.2765 1.8293 2.6117
H -2.9348 -3.3052 -3.0236
H 0.3363 4.4604 0.6129
H -1.6945 0.9693 0.5082
C -2.0811 -2.2367 -1.2955
C -1.1533 1.6507 1.1646
H -0.0113 -2.8179 -0.8864
H 0.2126 3.5374 2.0929
H 1.6339 -2.5834 -2.6808
H 1.5216 0.8268 -0.1238
C 1.2132 -1.5717 -2.7936
C 0.5112 3.4705 1.0401
H 1.7050 -0.9058 -2.0878
C -0.9747 -2.4326 -3.4244
N -0.2135 -1.5509 -2.5580
C 2.4718 1.8406 1.5345
H -2.6363 -1.4101 -0.8607
H 1.1983 -0.4969 2.5772
C -0.5780 -1.9251 -1.2162
H 1.4231 -1.2222 -3.8029
O -0.2333 -0.8583 -0.3566
C -1.3266 -0.1108 2.9332
N -0.3017 2.4829 0.3331
H -1.8967 2.2420 1.7241
C 2.0023 3.1670 0.9368
H 0.0417 1.5300 2.9354
H -2.3220 -3.1301 -0.7229
C -0.3785 0.8397 2.2007
S -1.3538 -1.6756 1.9903
C 0.0937 -1.2342 0.9534
C 0.7489 -0.0598 1.6772
H -2.3396 0.2836 2.9935
H -0.8621 2.9259 -0.3775
H 2.2703 3.1800 -0.1228
H -2.9209 -1.5509 -3.1797
H -0.9719 -0.3210 3.9404
C -2.3657 -2.4058 -2.7999
H 3.5581 1.8105 1.4334

Structure: CN1CCC[C@@H]1O[C@@H]1SC[C@@H]2CNCCCC[C@@H]21

44
C14H26N2OS
C -0.9514 1.8325 0.4819
C 1.2563 0.4998 0.7841
C 2.1188 0.9001 1.9866
O -0.6030 -0.6693 -0.9569
C -2.4477 1.6250 0.7097
C 1.6992 2.1491 2.7553
H 1.5110 -0.5294 0.5227
C -0.5966 -1.7314 -3.0720
H -1.4462 -4.3562 -2.4724
H 2.7717 3.6538 1.6651
H 3.1529 1.0155 1.6515
C 1.7468 3.4615 1.9896
H -0.4622 0.5107 2.1081
H 1.1860 -4.1077 -1.5355
C -1.3577 -4.1830 -1.3908
H 1.5039 1.1123 -0.0792
N 0.9044 3.4585 0.7980
H 1.4689 4.2661 2.6871
H -0.7555 1.8454 -0.5930
C -0.2553 0.5814 1.0342
C -0.5093 3.1807 1.0447
H 2.3526 2.2586 3.6237
H 2.1197 0.0701 2.6985
H -3.0511 2.1657 -0.0165
H -2.1955 -1.8252 -1.5444
H -0.7410 3.2288 2.1156
S -2.7758 -0.1643 0.5715
H -1.1178 3.9532 0.5679
H -0.9158 -5.0696 -0.9409
C 0.6740 -2.6049 -3.0820
H 1.4475 -2.4282 -1.0619
H -2.3598 -4.0582 -0.9837
H 0.5622 -3.4428 -3.7683
C -1.0072 -0.5784 0.3917
H -0.4069 -0.6959 -3.3426
H 0.6967 2.0064 3.1642
H 1.5565 -2.0476 -3.3880
H 1.0024 4.3441 0.3260
H -1.3511 -2.1239 -3.7517
C -1.1056 -1.8067 -1.6279
N -0.5498 -3.0203 -1.0467
C 0.7969 -3.0954 -1.6256
H -2.7349 1.9497 1.7109
H -0.8312 -1.5306 0.8917

Structure: CN1CCC[C@@H]1O[C@@H]1SC[C@H]2CNCCCC[C@@H]21

44
C14H26N2OS
H -1.6228 1.6693 -0.5193
S -1.4462 -1.7347 0.0210
H 2.5311 -0.0257 4.8852
C -0.4410 -0.2994 0.5587
H 2.1017 0.7863 3.3715
H 1.8127 0.2503 -2.9200
C 0.5183 -0.8227 -1.5825
H 2.5565 -1.5256 2.6168
C 1.0391 -0.5234 -2.9869
H 1.5398 -1.4288 -3.3395
H -2.2555 -1.1842 2.8989
C -1.0659 1.2263 -1.3474
H -1.0816 0.3489 1.1569
H -1.3275 -1.6242 -2.3817
H 0.1234 1.1902 4.7553
C 1.8251 -0.0132 4.0578
H 1.6865 -2.1659 4.0214
H 0.8839 0.9952 -0.4669
C 0.3862 0.1590 4.5186
H 1.1154 1.6164 -4.4136
H 0.2067 -0.4505 5.4172
H -0.2315 -2.8615 -1.7389
H 1.3568 -1.2558 -1.0303
H -0.7412 3.1660 -4.2381
H -0.1880 1.2141 -5.5228
H -0.0983 -2.1755 2.4239
H -1.0565 3.2903 -1.9391
C 0.0351 0.3585 -0.7319
N 0.0236 -0.1405 -3.9664
H -1.6254 -1.7113 4.4724
C 1.7392 -1.3410 3.3088
H 0.5022 2.5313 -2.0993
H -1.8724 1.8673 -3.8907
C 0.0877 1.2294 -4.4672
H -1.7771 0.6025 -1.8900
C 0.4095 -1.2196 2.5825
C -0.6110 -1.8513 -1.5951
C -0.8397 2.1939 -3.7472
O 0.6956 -0.6578 1.3044
C -1.7026 -0.8607 3.7795
H -2.2794 -0.0781 4.2713
N -0.4083 -0.3365 3.3943
C -0.5687 2.3674 -2.2556
H 0.0644 -0.7749 -4.7463

Structure: CN1CCC[C@@H]1O[C@@H]1SC[C@H]2CNCCCC[C@H]21

44
C14H26N2OS
H 2.4959 1.0826 1.9903
H -0.3351 3.3538 3.0201
C -1.5371 -3.2525 -2.3469
H -0.5219 -1.5856 -3.3232
H -1.0557 -0.1541 2.6627
H -0.5555 4.9753 1.2493
H 3.1860 0.6358 0.4268
H 1.1491 -3.1375 -0.3042
C 1.9858 -2.1858 -2.7326
H -0.9973 0.5841 0.1244
C -0.1655 0.4282 0.8164
N -0.2062 3.3008 0.0623
H -2.2653 1.6581 3.2726
H -1.5835 -3.0957 -0.1437
H 2.2909 -2.5048 -3.7282
C 1.0783 1.1961 0.3409
C 0.2306 -1.0371 0.6677
H -0.2574 -3.1331 -4.1398
H -0.7691 2.5984 -0.3919
C 1.0239 2.7003 0.5683
C -1.2366 3.3044 2.4047
H 0.2120 1.0175 2.8732
C 0.3887 -2.7510 -0.9868
N 0.7998 -2.9184 -2.3412
O 0.2030 -1.3506 -0.6990
C 2.2930 0.5798 1.0446
H 1.8933 3.1620 0.0916
H -2.3804 -2.5665 -2.3217
C -0.3779 -2.6621 -3.1648
H 1.1217 2.8959 1.6385
H -1.9821 3.9022 2.9349
H 1.1727 1.0029 -0.7304
H 1.8233 -1.1019 -2.7448
H -0.4249 -1.7047 1.2348
C -0.9461 -3.4792 -0.9384
H -1.8862 -4.1892 -2.7747
H -0.7718 -4.5374 -0.7532
H -1.9779 4.1967 0.5941
C -0.6383 0.7605 2.2356
S 1.8984 -1.1635 1.4029
C -1.7165 1.8517 2.3494
H 2.7934 -2.4055 -2.0360
C -1.0092 3.9996 1.0567
H -2.4422 1.7293 1.5385

Structure: CN1CCC[C@@H]1O[C@H]1SC[C@@H]2CNCCCC[C@@H]21

28
C10H14O3S
C -1.3525 1.3925 0.6695
C 0.4017 -0.9080 0.4295
H 4.7984 -0.0000 -1.3210
H -0.8501 -1.5079 2.0650
C 0.4490 -1.0956 -0.9480
H -5.0785 1.4563 0.5222
H -3.9816 0.7354 1.7385
C 2.8034 -0.6458 0.4425
O -1.2763 0.3986 1.6403
H -0.4726 -1.2554 -1.4937
C 4.1765 -0.8269 -1.6609
H 4.0349 -0.7293 -2.7352
C 1.5938 -0.6799 1.1193
H -4.0090 2.5135 1.4876
H 1.6871 -1.2096 -2.6961
C 2.8583 -0.8419 -0.9406
H 4.7282 -1.7496 -1.4785
O -2.9117 2.5489 -1.0674
H -0.5761 1.3259 -0.0982
H 1.5667 -0.5229 2.1901
S -2.8978 1.3731 -0.2462
H -1.6992 -1.3026 0.5196
H -1.2980 2.3616 1.1621
C -4.1155 1.5389 1.0201
C 1.6667 -1.0656 -1.6238
H 3.7201 -0.4686 0.9904
C -0.9089 -0.9110 1.1579
O -3.0570 0.0760 -0.8449

Structure: Cc1ccc(COCS(C)(=O)=O)cc1